**Conformers, computed (gas phase, atoms numbered as in the SMILES, hydrogens last, from a machine-learned potential, ±0.1 kcal/mol)**

CC(=O)O[C@H]1[C@H](C)C[C@H]2CO[C@@H]3CCO[C@]231:

conformer: shape | relative energy (kcal/mol)
- 1: C1-C2-O4-C5 179°; C2-O4-C5-C6 101° | 0.00
- 2: C1-C2-O4-C5 177°; C2-O4-C5-C6 104° | 1.54
- 3: C1-C2-O4-C5 178°; C2-O4-C5-C6 103° | 1.84
- 4: C1-C2-O4-C5 180°; C2-O4-C5-C6 76° | 3.78

CC(=O)O[C@H]1[C@H](C)C[C@@H]2CO[C@@H]3CCO[C@]231:

- 1: C1-C2-O4-C5 -179°; C2-O4-C5-C6 163° | 0.00
- 2: C1-C2-O4-C5 -180°; C2-O4-C5-C6 77° | 0.74
- 3: C1-C2-O4-C5 178°; C2-O4-C5-C6 -63° | 6.28
- 4: C1-C2-O4-C5 4°; C2-O4-C5-C6 82° | 7.72

CC(=O)O[C@H]1CCC[C@H]2CC[C@H](C)C[C@H]2C1:

- 1: C1-C2-O4-C5 179°; C2-O4-C5-C6 159°; C8 on C9 axial; C13 on C12 axial; C16 on C15 equatorial | 0.00
- 2: C1-C2-O4-C5 179°; C2-O4-C5-C6 82°; C8 on C9 axial; C13 on C12 axial; C16 on C15 equatorial | 0.19
- 3: C1-C2-O4-C5 178°; C2-O4-C5-C6 160° | 1.74
- 4: C1-C2-O4-C5 180°; C2-O4-C5-C6 81°; C8 on C9 equatorial; C13 on C12 equatorial; C16 on C15 axial | 2.24
- 5: C1-C2-O4-C5 -179°; C2-O4-C5-C6 -67°; C8 on C9 axial; C13 on C12 axial; C16 on C15 equatorial | 2.65

CC(=O)O[C@H]1CCC[C@H]2CC[C@@H](C)C[C@H]2C1:

- 1: C1-C2-O4-C5 -179°; C2-O4-C5-C6 159°; C8 on C9 axial; C13 on C12 equatorial; C16 on C15 equatorial | 0.00
- 2: C1-C2-O4-C5 -179°; C2-O4-C5-C6 82°; C8 on C9 axial; C13 on C12 equatorial; C16 on C15 equatorial | 0.12
- 3: C1-C2-O4-C5 179°; C2-O4-C5-C6 -66°; C8 on C9 axial; C13 on C12 equatorial; C16 on C15 equatorial | 2.63
- 4: C1-C2-O4-C5 179°; C2-O4-C5-C6 75°; C8 on C9 axial; C13 on C12 equatorial; C16 on C15 equatorial | 2.78
- 5: C1-C2-O4-C5 178°; C2-O4-C5-C6 154° | 3.30

CC(=O)O[C@H]1CCC[C@@H]2CC[C@H](C)C[C@H]2C1:

- 1: C1-C2-O4-C5 178°; C2-O4-C5-C6 157°; C8 on C9 equatorial; C13 on C12 axial; C16 on C15 equatorial | 0.00
- 2: C1-C2-O4-C5 179°; C2-O4-C5-C6 -71°; C8 on C9 equatorial; C13 on C12 axial; C16 on C15 equatorial | 2.42
- 3: C1-C2-O4-C5 178°; C2-O4-C5-C6 153° | 3.57
- 4: C1-C2-O4-C5 -179°; C2-O4-C5-C6 83° | 3.67
- 5: C1-C2-O4-C5 180°; C2-O4-C5-C6 151° | 3.73

CC(=O)O[C@H]1NCN[C@H]1/C=C\[C@@H]1CCCS1:

- 1: C1-C2-O4-C5 176°; C2-O4-C5-N6 142°; N8-C9-C10-C11 -157°; C10-C11-C12-C13 -132° | 0.00
- 2: C1-C2-O4-C5 178°; C2-O4-C5-N6 141°; N8-C9-C10-C11 -163°; C10-C11-C12-C13 -130° | 0.69
- 3: C1-C2-O4-C5 177°; C2-O4-C5-N6 145°; N8-C9-C10-C11 -156°; C10-C11-C12-C13 -131° | 0.91
- 4: C1-C2-O4-C5 178°; C2-O4-C5-N6 72°; N8-C9-C10-C11 -139°; C10-C11-C12-C13 -129° | 1.54
- 5: C1-C2-O4-C5 174°; C2-O4-C5-N6 -62°; N8-C9-C10-C11 -173°; C10-C11-C12-C13 -119°; hydrogen bond N8-H···O3 2.14 Å | 1.97